Conformers, computed (isolated molecules, atoms numbered as in the SMILES, hydrogens last, machine-learned potential, ±0.4 kJ/mol)

COC(=O)[C@@]1(N(C)C)C[C@@H](O)CC[C@@H]1[N+](=O)[O-]:

conformer: shape | ΔE (kJ/mol)
1: C1-O2-C3-O4 4°; O2-C3-C5-N6 -59°; C3-C5-N6-C7 -45°; C9-C10-O11-H30 87°; C13-C14-N15-O16 -58°; C3 on C5 axial; N6 on C5 equatorial; O11 on C10 axial; N15 on C14 axial | 0.0
2: C1-O2-C3-O4 -4°; O2-C3-C5-N6 110°; C3-C5-N6-C7 -50°; C9-C10-O11-H30 -179°; C13-C14-N15-O16 -60°; C3 on C5 axial; N6 on C5 equatorial; O11 on C10 axial; N15 on C14 axial | 0.5
3: C1-O2-C3-O4 7°; O2-C3-C5-N6 179°; C3-C5-N6-C7 -65°; C9-C10-O11-H30 -68°; C13-C14-N15-O16 -170°; C3 on C5 equatorial; N6 on C5 axial; O11 on C10 equatorial; N15 on C14 equatorial | 7.3
4: C1-O2-C3-O4 -4°; O2-C3-C5-N6 109°; C3-C5-N6-C7 159°; C9-C10-O11-H30 -47°; C13-C14-N15-O16 123°; C3 on C5 axial; N6 on C5 equatorial; O11 on C10 axial; N15 on C14 axial | 9.3
5: C1-O2-C3-O4 5°; O2-C3-C5-N6 -62°; C3-C5-N6-C7 -42°; C9-C10-O11-H30 176°; C13-C14-N15-O16 -52° | 19.3

COC(=O)[C@@]1(N(C)C)C[C@@H](O)CC[C@H]1[N+](=O)[O-]:

1: C1-O2-C3-O4 -4°; O2-C3-C5-N6 91°; C3-C5-N6-C7 76°; C9-C10-O11-H30 58°; C13-C14-N15-O16 114°; C3 on C5 equatorial; N6 on C5 axial; O11 on C10 equatorial; N15 on C14 axial | 0.0
2: C1-O2-C3-O4 3°; O2-C3-C5-N6 -100°; C3-C5-N6-C7 67°; C9-C10-O11-H30 -180°; C13-C14-N15-O16 -45°; C3 on C5 equatorial; N6 on C5 axial; O11 on C10 equatorial; N15 on C14 axial | 1.4
3: C1-O2-C3-O4 -4°; O2-C3-C5-N6 90°; C3-C5-N6-C7 74°; C9-C10-O11-H30 179°; C13-C14-N15-O16 -63°; C3 on C5 equatorial; N6 on C5 axial; O11 on C10 equatorial; N15 on C14 axial | 1.6
4: C1-O2-C3-O4 6°; O2-C3-C5-N6 -152°; C3-C5-N6-C7 61°; C9-C10-O11-H30 65°; C13-C14-N15-O16 33°; C3 on C5 equatorial; N6 on C5 axial; O11 on C10 equatorial; N15 on C14 axial | 10.1
5: C1-O2-C3-O4 -2°; O2-C3-C5-N6 -5°; C3-C5-N6-C7 -69°; C9-C10-O11-H30 53°; C13-C14-N15-O16 88°; C3 on C5 axial; N6 on C5 equatorial; O11 on C10 axial; N15 on C14 equatorial; hydrogen bond O11-H···O4 1.80 Å | 22.2

COC(=O)[C@@]1(N(C)C)C[C@]2(O)S[C@@H]2S1:

1: C1-O2-C3-O4 -4°; O2-C3-C5-N6 37°; C3-C5-N6-C7 -175°; C9-C10-O11-H26 55°; hydrogen bond O11-H···O4 2.08 Å | 0.0
2: C1-O2-C3-O4 -3°; O2-C3-C5-N6 38°; C3-C5-N6-C7 -73°; C9-C10-O11-H26 55°; hydrogen bond O11-H···O4 2.05 Å | 2.8
3: C1-O2-C3-O4 -2°; O2-C3-C5-N6 34°; C3-C5-N6-C7 156°; C9-C10-O11-H26 58°; hydrogen bond O11-H···O4 1.99 Å | 6.9
4: C1-O2-C3-O4 0°; O2-C3-C5-N6 -78°; C3-C5-N6-C7 -45°; C9-C10-O11-H26 -167° | 7.4
5: C1-O2-C3-O4 5°; O2-C3-C5-N6 -160°; C3-C5-N6-C7 -173°; C9-C10-O11-H26 -166° | 9.7

COC(=O)[C@@]1(N(C)C)CCCC[C@@H]1OC(F)(F)F:

1: C1-O2-C3-O4 4°; O2-C3-C5-N6 180°; C3-C5-N6-C7 67°; C12-C13-O14-C15 97°; C13-O14-C15-F16 65°; C3 on C5 equatorial; N6 on C5 axial; O14 on C13 equatorial | 0.0
2: C1-O2-C3-O4 -1°; O2-C3-C5-N6 8°; C3-C5-N6-C7 -68°; C12-C13-O14-C15 99°; C13-O14-C15-F16 -57°; C3 on C5 equatorial; N6 on C5 axial; O14 on C13 equatorial | 4.2
3: C1-O2-C3-O4 -2°; O2-C3-C5-N6 17°; C3-C5-N6-C7 73°; C12-C13-O14-C15 107°; C13-O14-C15-F16 65°; C3 on C5 equatorial; N6 on C5 axial; O14 on C13 equatorial | 25.2
4: C1-O2-C3-O4 4°; O2-C3-C5-N6 -176°; C3-C5-N6-C7 74°; C12-C13-O14-C15 104°; C13-O14-C15-F16 -176°; C3 on C5 equatorial; N6 on C5 axial; O14 on C13 equatorial | 27.6
5: C1-O2-C3-O4 -1°; O2-C3-C5-N6 -29°; C3-C5-N6-C7 -65°; C12-C13-O14-C15 91°; C13-O14-C15-F16 59°; C3 on C5 equatorial; N6 on C5 axial; O14 on C13 equatorial | 29.6

COC(=O)[C@@]1(N(C)CCl)CCNC[C@@H](S)[C@H]1C(C)C:

1: C1-O2-C3-O4 3°; O2-C3-C5-N6 67°; C3-C5-N6-C7 -74°; C5-N6-C8-Cl9 -80°; C13-C14-S15-H36 67° | 0.0
2: C1-O2-C3-O4 5°; O2-C3-C5-N6 53°; C3-C5-N6-C7 -75°; C5-N6-C8-Cl9 -75°; C13-C14-S15-H36 -56° | 7.2
3: C1-O2-C3-O4 -2°; O2-C3-C5-N6 -97°; C3-C5-N6-C7 166°; C5-N6-C8-Cl9 78°; C13-C14-S15-H36 76° | 22.9
4: C1-O2-C3-O4 1°; O2-C3-C5-N6 48°; C3-C5-N6-C7 172°; C5-N6-C8-Cl9 74°; C13-C14-S15-H36 42° | 28.2
5: C1-O2-C3-O4 3°; O2-C3-C5-N6 -167°; C3-C5-N6-C7 72°; C5-N6-C8-Cl9 -119°; C13-C14-S15-H36 -167° | 32.2

COC(=O)[C@@]1(N(C)CCl)CCNC[C@H](S)[C@@H]1C(C)C:

1: C1-O2-C3-O4 3°; O2-C3-C5-N6 86°; C3-C5-N6-C7 85°; C5-N6-C8-Cl9 90°; C13-C14-S15-H36 159° | 0.0
2: C1-O2-C3-O4 -7°; O2-C3-C5-N6 -109°; C3-C5-N6-C7 -56°; C5-N6-C8-Cl9 -75°; C13-C14-S15-H36 -53° | 3.1
3: C1-O2-C3-O4 -4°; O2-C3-C5-N6 -80°; C3-C5-N6-C7 95°; C5-N6-C8-Cl9 88°; C13-C14-S15-H36 49° | 4.0
4: C1-O2-C3-O4 1°; O2-C3-C5-N6 100°; C3-C5-N6-C7 -10°; C5-N6-C8-Cl9 -85°; C13-C14-S15-H36 -25° | 7.9
5: C1-O2-C3-O4 -5°; O2-C3-C5-N6 -73°; C3-C5-N6-C7 87°; C5-N6-C8-Cl9 86°; C13-C14-S15-H36 -49° | 11.9